Geometry and vibrations (calculated, gas phase, Å, at the energy minimum)

CSc1c(N(N)C(N)=O)nc2c(c1C)OC[C@@H]2S(C)(=O)=O, C11H16N4O4S2:

37
CSc1c(N(N)C(N)=O)nc2c(c1C)OC[C@@H]2S(C)(=O)=O
C 3.681 1.531 1.199
S 3.237 0.458 -0.186
C 1.545 0.118 0.199
C 0.525 0.613 -0.637
N 0.829 1.457 -1.736
N 0.163 1.218 -2.954
C 1.223 2.767 -1.472
N 1.341 3.549 -2.578
O 1.485 3.140 -0.343
N -0.765 0.305 -0.503
C -1.073 -0.474 0.524
C -0.153 -0.961 1.430
C 1.205 -0.707 1.285
C 2.187 -1.326 2.225
O -0.695 -1.726 2.406
C -2.131 -1.659 2.261
C -2.423 -1.008 0.893
S -3.004 -2.277 -0.242
C -3.323 -1.387 -1.730
O -4.250 -2.761 0.278
O -1.923 -3.189 -0.474
H 4.700 1.858 1.004
H 3.014 2.387 1.211
H 3.655 0.991 2.142
H -0.814 1.040 -2.745
H 0.554 0.378 -3.361
H 1.449 4.529 -2.400
H 0.897 3.240 -3.423
H 2.263 -0.738 3.141
H 1.852 -2.322 2.507
H 3.170 -1.383 1.766
H -2.527 -2.667 2.347
H -2.523 -1.041 3.067
H -3.209 -0.256 0.943
H -2.411 -0.879 -2.030
H -4.131 -0.682 -1.553
H -3.619 -2.134 -2.463

Frequencies (harmonic, cm-1): 28, 38, 56, 62, 70, 83, 111, 129, 141, 160, 161, 174, 179, 181, 189, 224, 235, 267, 270, 299, 312, 325, 337, 343, 363, 378, 416, 426, 465, 503, 513, 543, 555, 576, 596, 624, 629, 669, 716, 727, 732, 755, 768, 786, 796, 837, 923, 960, 966, 979, 983, 986, 1000, 1023, 1038, 1060, 1062, 1073, 1097, 1149, 1180, 1210, 1230, 1236, 1248, 1281, 1288, 1336, 1347, 1350, 1376, 1386, 1388, 1412, 1422, 1447, 1453, 1457, 1464, 1472, 1490, 1494, 1501, 1521, 1596, 1612, 1642, 1693, 1764, 3042, 3053, 3061, 3078, 3102, 3113, 3143, 3144, 3147, 3168, 3169, 3178, 3461, 3550, 3608, 3747
Zero-point energy: 178.8 kcal/mol
Entropy at 298.15 K (vibrations below 60 cm^-1 counted as 60): 641.5 J/(mol K)
Rotational constants (GHz): 0.447, 0.187, 0.147

CSc1c(N[C@@](C)(C(N)=O)c2nnsn2)cnnc1Br, C9H10BrN7OS2:

30
CSc1c(N[C@@](C)(C(N)=O)c2nnsn2)cnnc1Br
C -2.064 0.283 -3.481
S -1.728 1.586 -2.272
C -2.175 0.742 -0.792
C -1.178 0.219 0.047
N 0.129 0.316 -0.293
C 1.254 -0.227 0.411
C 1.240 -1.766 0.446
C 2.498 0.202 -0.422
N 3.688 -0.092 0.136
O 2.368 0.718 -1.513
C 1.382 0.359 1.802
N 2.249 -0.202 2.702
N 2.253 0.443 3.828
S 1.189 1.697 3.721
N 0.718 1.424 2.202
C -1.639 -0.390 1.236
N -2.911 -0.503 1.570
N -3.866 -0.029 0.767
C -3.490 0.569 -0.351
Br -4.927 1.201 -1.397
H -1.793 0.694 -4.451
H -3.120 0.029 -3.474
H -1.455 -0.593 -3.276
H 0.356 0.797 -1.157
H 0.324 -2.133 0.901
H 2.085 -2.153 1.009
H 1.289 -2.133 -0.577
H 4.517 0.177 -0.362
H 3.758 -0.433 1.079
H -0.952 -0.802 1.961

Frequencies (harmonic, cm-1): 17, 37, 46, 52, 64, 72, 92, 119, 138, 162, 170, 189, 206, 213, 221, 231, 277, 305, 324, 339, 353, 372, 393, 442, 459, 496, 545, 555, 589, 598, 602, 633, 640, 676, 684, 721, 740, 769, 774, 794, 814, 874, 887, 906, 914, 978, 986, 998, 1022, 1056, 1116, 1129, 1137, 1149, 1189, 1199, 1238, 1301, 1333, 1351, 1365, 1390, 1416, 1426, 1472, 1477, 1482, 1489, 1500, 1508, 1559, 1596, 1636, 1778, 3050, 3063, 3147, 3150, 3152, 3159, 3201, 3493, 3575, 3716
Zero-point energy: 129.4 kcal/mol
Entropy at 298.15 K (vibrations below 60 cm^-1 counted as 60): 617.5 J/(mol K)
Rotational constants (GHz): 0.439, 0.134, 0.114

CSc1c(NC[C@@H]2CCCCN2)cnnc1OC(F)(F)F, C12H17F3N4OS:

38
CSc1c(NC[C@@H]2CCCCN2)cnnc1OC(F)(F)F
C 2.789 -2.963 0.043
S 1.117 -2.645 0.653
C 1.409 -1.249 1.682
C 0.870 0.004 1.372
N 0.182 0.228 0.231
C -0.566 1.437 -0.027
C -1.160 1.367 -1.422
C -1.977 2.612 -1.752
C -2.596 2.487 -3.142
C -3.391 1.191 -3.264
C -2.528 -0.004 -2.876
N -1.925 0.127 -1.549
C 1.106 1.030 2.321
N 1.805 0.873 3.426
N 2.350 -0.315 3.710
C 2.137 -1.305 2.873
O 2.690 -2.531 3.160
C 3.341 -2.735 4.340
F 2.566 -2.534 5.392
F 4.432 -1.998 4.460
F 3.707 -4.010 4.330
H 2.699 -3.782 -0.667
H 3.439 -3.259 0.860
H 3.180 -2.086 -0.464
H -0.108 -0.580 -0.304
H 0.087 2.309 0.039
H -1.371 1.572 0.707
H -0.334 1.291 -2.139
H -2.770 2.721 -1.004
H -1.348 3.502 -1.690
H -1.797 2.489 -3.889
H -3.229 3.349 -3.354
H -4.261 1.232 -2.602
H -3.768 1.066 -4.281
H -3.105 -0.928 -2.899
H -1.711 -0.116 -3.594
H -2.667 0.133 -0.855
H 0.705 2.022 2.173

Frequencies (harmonic, cm-1): 15, 32, 37, 45, 56, 63, 103, 107, 130, 148, 163, 186, 192, 208, 224, 238, 249, 322, 333, 349, 378, 425, 446, 455, 466, 475, 541, 547, 553, 573, 603, 621, 654, 662, 707, 726, 760, 777, 792, 822, 824, 861, 884, 895, 900, 921, 952, 978, 979, 990, 998, 1047, 1073, 1077, 1097, 1126, 1146, 1154, 1164, 1187, 1191, 1239, 1243, 1253, 1257, 1262, 1280, 1294, 1313, 1330, 1347, 1351, 1370, 1378, 1386, 1392, 1399, 1404, 1423, 1459, 1473, 1477, 1490, 1492, 1494, 1498, 1506, 1509, 1523, 1589, 1618, 2972, 3007, 3017, 3019, 3025, 3033, 3056, 3063, 3072, 3079, 3086, 3096, 3152, 3162, 3202, 3468, 3540
Zero-point energy: 188.3 kcal/mol
Entropy at 298.15 K (vibrations below 60 cm^-1 counted as 60): 620.0 J/(mol K)
Rotational constants (GHz): 0.739, 0.111, 0.101

CSc1c(O)cccc1CN, C8H11NOS:

22
CSc1c(O)cccc1CN
C 2.245 0.797 -1.562
S 1.981 0.508 0.207
C 0.432 -0.350 0.149
C 0.463 -1.747 0.053
O 1.628 -2.431 -0.010
C -0.724 -2.475 0.009
C -1.933 -1.803 0.062
C -1.972 -0.414 0.163
C -0.796 0.327 0.211
C -0.860 1.829 0.367
N -0.539 2.332 1.701
H 2.266 -0.147 -2.100
H 3.205 1.297 -1.661
H 1.459 1.435 -1.957
H 2.339 -1.784 0.115
H -0.674 -3.551 -0.065
H -2.856 -2.365 0.027
H -2.923 0.100 0.203
H -1.867 2.159 0.112
H -0.179 2.309 -0.336
H 0.422 2.107 1.922
H -1.115 1.866 2.390

Frequencies (harmonic, cm-1): 62, 86, 92, 133, 167, 202, 243, 284, 286, 337, 360, 445, 492, 524, 548, 594, 604, 654, 719, 746, 781, 813, 875, 895, 907, 980, 990, 993, 1006, 1062, 1100, 1123, 1165, 1182, 1232, 1280, 1328, 1353, 1362, 1377, 1395, 1473, 1486, 1487, 1494, 1511, 1627, 1646, 1659, 3050, 3056, 3101, 3148, 3151, 3178, 3195, 3212, 3495, 3581, 3646
Zero-point energy: 112.9 kcal/mol
Entropy at 298.15 K (vibrations below 60 cm^-1 counted as 60): 437.1 J/(mol K)
Rotational constants (GHz): 1.094, 1.017, 0.608

CSc1c(O)cccc1[Si](C)(C)CS(N)(=O)=O, C10H17NO3S2Si:

34
CSc1c(O)cccc1[Si](C)(C)CS(N)(=O)=O
C 0.808 1.232 -3.105
S 1.135 -0.176 -2.010
C 1.190 0.673 -0.454
C 2.389 1.313 -0.117
O 3.462 1.303 -0.942
C 2.509 1.982 1.100
C 1.440 1.987 1.980
C 0.254 1.327 1.660
C 0.103 0.662 0.439
Si -1.511 -0.241 0.096
C -2.344 0.317 -1.479
C -2.678 0.037 1.518
C -1.213 -2.108 -0.080
S -0.201 -2.847 1.154
N 1.308 -2.316 0.760
O -0.179 -4.264 0.964
O -0.586 -2.289 2.417
H 0.799 0.845 -4.122
H 1.590 1.981 -3.008
H -0.159 1.670 -2.872
H 3.257 0.682 -1.659
H 3.442 2.472 1.335
H 1.533 2.497 2.928
H -0.556 1.326 2.376
H -3.344 -0.118 -1.535
H -1.794 0.016 -2.369
H -2.457 1.402 -1.491
H -2.907 1.096 1.642
H -3.618 -0.482 1.321
H -2.271 -0.352 2.449
H -2.175 -2.619 0.024
H -0.784 -2.371 -1.046
H 1.955 -3.092 0.777
H 1.604 -1.548 1.347

Frequencies (harmonic, cm-1): 32, 41, 55, 85, 96, 111, 127, 142, 155, 165, 179, 189, 196, 204, 213, 222, 227, 246, 291, 320, 332, 351, 367, 411, 426, 494, 512, 523, 539, 569, 580, 604, 644, 658, 684, 700, 711, 718, 745, 753, 771, 786, 808, 819, 842, 865, 909, 916, 926, 984, 994, 997, 1059, 1095, 1110, 1118, 1163, 1166, 1198, 1206, 1256, 1284, 1293, 1316, 1341, 1356, 1389, 1418, 1458, 1461, 1465, 1468, 1474, 1479, 1495, 1499, 1588, 1615, 1629, 3029, 3030, 3048, 3049, 3105, 3108, 3128, 3132, 3135, 3146, 3150, 3186, 3201, 3210, 3521, 3636, 3645
Zero-point energy: 166.0 kcal/mol
Entropy at 298.15 K (vibrations below 60 cm^-1 counted as 60): 605.3 J/(mol K)
Rotational constants (GHz): 0.473, 0.281, 0.273